Enthalpies of isomers of C11H26N2OSi (computed, isolated molecules, 298.15 K, ±0.011 eV)

| isomer | ΔH relative to the lowest isomer listed (eV) |
| --- | --- |
| C[Si](C)(C)[C@@]1(NN)CCCC[C@@H](O)CC1 | 0.022 |
| C[Si](C)(C)[C@@]1(NN)CCCC[C@H](O)CC1 | 0.000 |